Calculated bond dissociation enthalpy by substituent (gas phase, 298.15 K, ±2 kJ/mol)

| substituent | molecule | product | bond dissociation enthalpy (kJ/mol) |
| --- | --- | --- | --- |
| phenyl | OCC1CCN(c2ccccc2)CC1 | OCC1[CH]CN(c2ccccc2)CC1 + [H] | 408.3 |
| bromo | OCC1CCN(Br)CC1 | OCC1[CH]CN(Br)CC1 + [H] | 414.9 |
| vinyl | C=CN1CCC(CO)CC1 | C=CN1C[CH]C(CO)CC1 + [H] | 419.9 |
| dimethylamino | CN(C)N1CCC(CO)CC1 | CN(C)N1C[CH]C(CO)CC1 + [H] | 420.4 |
| carboxy | O=C(O)N1CCC(CO)CC1 | O=C(O)N1C[CH]C(CO)CC1 + [H] | 421.3 |

| substituent | molecule | product | bond dissociation enthalpy (kJ/mol) |
| --- | --- | --- | --- |
| methoxycarbonyl | C=Cc1ccc2c(C(=O)OC)c[nH]c2c1 | C=Cc1[c]cc2c(C(=O)OC)c[nH]c2c1 + [H] | 470.1 |
| isopropyl | C=Cc1ccc2c(C(C)C)c[nH]c2c1 | C=Cc1[c]cc2c(C(C)C)c[nH]c2c1 + [H] | 470.3 |
| carboxy | C=Cc1ccc2c(C(=O)O)c[nH]c2c1 | C=Cc1[c]cc2c(C(=O)O)c[nH]c2c1 + [H] | 470.4 |
| cyano | C=Cc1ccc2c(C#N)c[nH]c2c1 | C=Cc1[c]cc2c(C#N)c[nH]c2c1 + [H] | 471.7 |
| tert-butyl | C=Cc1ccc2c(C(C)(C)C)c[nH]c2c1 | C=Cc1[c]cc2c(C(C)(C)C)c[nH]c2c1 + [H] | 473.4 |

| substituent | molecule | product | bond dissociation enthalpy (kJ/mol) |
| --- | --- | --- | --- |
| mercapto | CN(C)COC(=O)CS | CN(C)[CH]OC(=O)CS + [H] | 401.9 |
| acetamido | CC(=O)NCC(=O)OCN(C)C | CC(=O)NCC(=O)O[CH]N(C)C + [H] | 402.6 |
| cyclopropyl | CN(C)COC(=O)CC1CC1 | CN(C)[CH]OC(=O)CC1CC1 + [H] | 402.8 |
| isopropyl | CC(C)CC(=O)OCN(C)C | CC(C)CC(=O)O[CH]N(C)C + [H] | 403.1 |
| methylthio | CSCC(=O)OCN(C)C | CSCC(=O)O[CH]N(C)C + [H] | 411.5 |